# Dissociation curves (calculated, gas phase, molecules kept rigid in the shapes that they have in contact, zero with the same shapes far apart, from a machine-learned potential, ±0.4 kJ/mol)

## C#CCCO[SiH3] and fluorobenzene (Fc1ccccc1), Si···C

distance (Å): interaction energy (kJ/mol)
- 3.14: -13
- 3.34: -19
- 3.54: -21
- 3.74: -20
- 3.94: -18
- 4.24: -14
- 4.54: -11
- 5.04: -7
- 5.54: -5
- 6.54: -2
- 7.54: -1
- 9.54: 0

## CSCO and pyridine (c1ccncc1), H···N

- 1.46: -15
- 1.66: -38
- 1.86: -43
- 2.06: -40
- 2.26: -35
- 2.56: -26
- 2.86: -19
- 3.36: -11
- 3.86: -7
- 4.86: -3
- 5.86: -1
- 7.86: 0

## OCC#CCl and acetylene (C#C), C···C

- 3.03: -9
- 3.23: -16
- 3.43: -17
- 3.63: -16
- 3.83: -14
- 4.13: -11
- 4.43: -8
- 4.93: -5
- 5.43: -3
- 6.43: -1
- 7.43: 0
- 9.43: 0

## CN(C=O)CF and acetone (CC(C)=O), O···C

- 2.52: -13
- 2.72: -24
- 2.92: -27
- 3.12: -25
- 3.32: -22
- 3.62: -18
- 3.92: -14
- 4.42: -9
- 4.92: -6
- 5.92: -3
- 6.92: -2
- 8.92: -1

## C=CNC(C)=O and furan (c1ccoc1), N···C

- 2.84: -10
- 3.04: -20
- 3.24: -23
- 3.44: -22
- 3.64: -19
- 3.94: -15
- 4.24: -11
- 4.74: -7
- 5.24: -4
- 6.24: -2
- 7.24: -1
- 9.24: 0

## C=NC(=O)CO and dimethyl sulfide (CSC), C···S

- 2.78: -13
- 2.98: -21
- 3.18: -23
- 3.38: -22
- 3.58: -20
- 3.88: -16
- 4.18: -12
- 4.68: -7
- 5.18: -5
- 6.18: -2
- 7.18: -1
- 9.18: 0